## Conformers, computed (gas phase, atoms numbered as in the SMILES, hydrogens last, from a machine-learned potential, ±0.4 kJ/mol)

### C[C@]12[C@@H](NN)OCC[C@@]1(NCCc1ccccn1)N(CS)C[C@H]2O

conformer: shape | relative energy (kJ/mol)
1: C2-C3-N4-N5 -178°; C3-N4-N5-H30 -33°; C8-C9-N10-C11 43°; C9-N10-C11-C12 171°; N10-C11-C12-C13 -70°; C1 on C2 equatorial; C23 on C2 axial; N4 on C3 equatorial; N10 on C9 axial; N19 on C9 equatorial; hydrogen bond N10-H···N18 2.14 Å; hydrogen bond O24-H···O6 1.91 Å | 0.00
2: C2-C3-N4-N5 -172°; C3-N4-N5-H30 -80°; C8-C9-N10-C11 67°; C9-N10-C11-C12 -170°; N10-C11-C12-C13 61°; C1 on C2 equatorial; C23 on C2 axial; N4 on C3 equatorial; N10 on C9 axial; N19 on C9 equatorial; hydrogen bond O24-H···O6 1.89 Å | 14.59
3: C2-C3-N4-N5 -173°; C3-N4-N5-H30 83°; C8-C9-N10-C11 35°; C9-N10-C11-C12 -171°; N10-C11-C12-C13 54°; C1 on C2 equatorial; C23 on C2 axial; N4 on C3 equatorial; N10 on C9 axial; N19 on C9 equatorial; hydrogen bond N4-H···O24 2.28 Å | 15.30
4: C2-C3-N4-N5 -167°; C3-N4-N5-H30 -77°; C8-C9-N10-C11 160°; C9-N10-C11-C12 158°; N10-C11-C12-C13 -70°; C1 on C2 equatorial; C23 on C2 axial; N4 on C3 equatorial; N10 on C9 axial; N19 on C9 equatorial; hydrogen bond N4-H···O24 2.30 Å; hydrogen bond N10-H···N18 2.14 Å | 16.15
5: C2-C3-N4-N5 57°; C3-N4-N5-H30 -102°; C8-C9-N10-C11 163°; C9-N10-C11-C12 -76°; N10-C11-C12-C13 -62°; C1 on C2 equatorial; C23 on C2 axial; N4 on C3 equatorial; N10 on C9 axial; N19 on C9 equatorial; hydrogen bond N10-H···N18 2.23 Å | 33.17

### Cc1nc(CBr)c(C(C)(C)CC(=O)Nc2cnccn2)[nH]1

1: N3-C4-C5-Br6 -99°; C4-C7-C8-C9 155°; C7-C8-C11-C12 -45°; C8-C11-C12-O13 -77°; C11-C12-N14-C15 -163° | 0.00
2: N3-C4-C5-Br6 -100°; C4-C7-C8-C9 22°; C7-C8-C11-C12 85°; C8-C11-C12-O13 -65°; C11-C12-N14-C15 179°; hydrogen bond N21-H···O13 1.84 Å | 10.28
3: N3-C4-C5-Br6 92°; C4-C7-C8-C9 34°; C7-C8-C11-C12 82°; C8-C11-C12-O13 -73°; C11-C12-N14-C15 -179°; hydrogen bond N21-H···O13 1.84 Å | 14.84
4: N3-C4-C5-Br6 -92°; C4-C7-C8-C9 -28°; C7-C8-C11-C12 -45°; C8-C11-C12-O13 -78°; C11-C12-N14-C15 -158° | 21.64
5: N3-C4-C5-Br6 -86°; C4-C7-C8-C9 -176°; C7-C8-C11-C12 177°; C8-C11-C12-O13 10°; C11-C12-N14-C15 -177° | 26.01

### CC(=O)O[C@H](C=O)/C=C\S(C)(=O)=O

1: C1-C2-O4-C5 179°; C2-O4-C5-C6 55°; O4-C5-C6-O7 -160°; O4-C5-C8-C9 -154°; C8-C9-S10-C11 -105° | 0.00
2: C1-C2-O4-C5 179°; C2-O4-C5-C6 -160°; O4-C5-C6-O7 -3°; O4-C5-C8-C9 -144°; C8-C9-S10-C11 87° | 0.87
3: C1-C2-O4-C5 -176°; C2-O4-C5-C6 -83°; O4-C5-C6-O7 -144°; O4-C5-C8-C9 -165°; C8-C9-S10-C11 -108° | 3.64

### OCCCC(O)O

1: H8-O1-C2-C3 36°; O1-C2-C3-C4 65°; C2-C3-C4-C5 -64°; C3-C4-C5-O6 -42°; C4-C5-O6-H16 -175°; hydrogen bond O7-H···O1 1.84 Å | 0.00
2: H8-O1-C2-C3 -172°; O1-C2-C3-C4 -47°; C2-C3-C4-C5 -59°; C3-C4-C5-O6 -173°; C4-C5-O6-H16 -170°; hydrogen bond O7-H···O1 2.18 Å | 11.92
3: H8-O1-C2-C3 -63°; O1-C2-C3-C4 -61°; C2-C3-C4-C5 -180°; C3-C4-C5-O6 -61°; C4-C5-O6-H16 -180° | 13.07
4: H8-O1-C2-C3 169°; O1-C2-C3-C4 70°; C2-C3-C4-C5 -64°; C3-C4-C5-O6 82°; C4-C5-O6-H16 -66°; hydrogen bond O6-H···O1 1.92 Å; hydrogen bond O7-H···O1 2.28 Å | 13.38

### CS(=O)(=O)c1cccc(CCCl)c1

1: C1-S2-C5-C6 94°; C8-C9-C10-C11 -81°; C9-C10-C11-Cl12 -65° | 0.00
2: C1-S2-C5-C6 -90°; C8-C9-C10-C11 -90°; C9-C10-C11-Cl12 179° | 0.65
3: C1-S2-C5-C6 87°; C8-C9-C10-C11 -88°; C9-C10-C11-Cl12 180° | 1.38
4: C1-S2-C5-C6 -91°; C8-C9-C10-C11 -80°; C9-C10-C11-Cl12 -65° | 3.33

### Oc1cc(O)[nH]n1

1: H8-O1-C2-C3 179°; C3-C4-O5-H10 -1° | 0.00
2: H8-O1-C2-C3 -180°; C3-C4-O5-H10 179° | 11.44
3: H8-O1-C2-C3 0°; C3-C4-O5-H10 0° | 15.28
4: H8-O1-C2-C3 -2°; C3-C4-O5-H10 179° | 24.91